Bond dissociation enthalpies, calculated (isolated molecules, 298.15 K, ±2 kJ/mol):

C#CC1COC(=O)C1S

| bond | radicals formed | bond dissociation enthalpy (kJ/mol) |
| --- | --- | --- |
| C-C | [C]#C + O=C1OC[CH]C1S | 510.3 |
| C-S | C#CC1[CH]C(=O)OC1 + sulfanyl radical, [SH] | 291.6 |
| C-H | [C]#CC1COC(=O)C1S + hydrogen atom, [H] | 560.5 |
| C-H | C#C[C]1COC(=O)C1S + hydrogen atom, [H] | 364.6 |
| C-H | C#CC1[CH]OC(=O)C1S + hydrogen atom, [H] | 414.6 |
| C-H | C#CC1COC(=O)[C]1S + hydrogen atom, [H] | 354.7 |
| S-H | C#CC1COC(=O)C1[S] + hydrogen atom, [H] | 372.2 |

CSc1onc2ncc(NC(C)=O)nc12

| bond | radicals formed | bond dissociation enthalpy (kJ/mol) |
| --- | --- | --- |
| C-S | methyl radical, [CH3] + CC(=O)Nc1cnc2noc([S])c2n1 | 256.7 |
| C-S | C[S] + CC(=O)Nc1cnc2no[c]c2n1 | 393.3 |
| C-N | CSc1onc2nc[c]nc12 + CC([NH])=O | 458.9 |
| C-N | CSc1onc2ncc([NH])nc12 + acetyl radical, C[C]=O | 335.1 |
| C-C | CSc1onc2ncc(N[C]=O)nc12 + methyl radical, [CH3] | 372.9 |
| C-H | [CH2]Sc1onc2ncc(NC(C)=O)nc12 + hydrogen atom, [H] | 399.4 |
| C-H | CSc1onc2n[c]c(NC(C)=O)nc12 + hydrogen atom, [H] | 444.6 |
| N-H | CSc1onc2ncc([N]C(C)=O)nc12 + hydrogen atom, [H] | 396.2 |
| C-H | [CH2]C(=O)Nc1cnc2noc(SC)c2n1 + hydrogen atom, [H] | 409.8 |